Proton affinities (calculated, isolated molecules, 298.15 K, from a machine-learned potential, ±0.5 kcal/mol)

COCSCC=O:

ion formed: atom; proton affinity (kcal/mol)
C[OH+]CSCC=O: O; 206.7
COC[SH+]CC=O: S; 195.6

CC(=O)C1(NN)CCC2CCCCNC2N1:

CC(=O)C1(NN)CCC2CCCCNC2[NH2+]1: N; 234.3
CC(=O)C1(N[NH3+])CCC2CCCCNC2N1: N; 233.5
CC(=O)C1([NH2+]N)CCC2CCCCNC2N1: N; 232.0